Calculated bonds broken and formed (isolated molecules, 298.15 K, bond dissociation enthalpies in kcal/mol, machine-learned potential, ±0.5 kcal/mol):

Cc1cnnnc1 + chlorine (ClCl) -> hydrogen chloride (Cl) + Cc1cnnnc1Cl: ΔH -30.2 kcal/mol
  broken: H-C in Cc1cnnnc1 106.5, Cl-Cl in chlorine (ClCl) 57.8
  formed: H-Cl in hydrogen chloride (Cl) 103.0, C-Cl in Cc1cnnnc1Cl 91.5

CCC(Cl)CF + hydrogen fluoride (F) -> fluorine (FF) + CCC(C)Cl: ΔH 108.2 kcal/mol
  broken: F-C in CCC(Cl)CF 111.8, F-H in hydrogen fluoride (F) 136.3
  formed: F-F in fluorine (FF) 38.3, C-H in CCC(C)Cl 101.6

C#CCN=CCC(=O)O + hydrogen peroxide (OO) -> C#CCN=CCO + O=C(O)O: ΔH -64.5 kcal/mol
  broken: C-C in C#CCN=CCC(=O)O 81.7, O-O in hydrogen peroxide (OO) 50.1
  formed: C-O in C#CCN=CCO 85.1, C-O in O=C(O)O 111.2

CC(F)CN + hydrogen chloride (Cl) -> NCC(F)CCl + hydrogen ([H][H]): ΔH 17.7 kcal/mol
  broken: C-H in CC(F)CN 103.0, Cl-H in hydrogen chloride (Cl) 103.0
  formed: C-Cl in NCC(F)CCl 84.2, H-H in hydrogen ([H][H]) 104.1